## Geometry of SCCCC1CC1, C6H12S (calculated, isolated molecules, Å, at the energy minimum)

19
SCCCC1CC1 C6H12S
S 0.241 -2.365 -1.368
C 0.987 -1.677 0.138
C -0.014 -1.134 1.149
C -0.856 0.034 0.648
C -0.041 1.246 0.281
C 0.456 1.423 -1.128
C -0.645 2.300 -0.600
H -0.422 -3.362 -0.771
H 1.638 -0.882 -0.223
H 1.618 -2.439 0.590
H -0.670 -1.946 1.471
H 0.547 -0.817 2.034
H -1.574 0.305 1.427
H -1.438 -0.280 -0.222
H 0.618 1.609 1.061
H 0.185 0.662 -1.847
H 1.428 1.868 -1.278
H -1.645 2.121 -0.967
H -0.414 3.334 -0.395

Rotational constants (GHz): 3.600, 1.243, 1.064